# Computed reaction thermochemistry (gas phase, 298.15 K, ±0.7 kcal/mol)

reaction	reaction enthalpy (kcal/mol)	ΔG (kcal/mol)
CC(=O)Oc1nc(Cl)co1 + ClCl → O=C(CCl)Oc1nc(Cl)co1 + Cl	-21.5	-20.7
CC(=O)Oc1nc(F)co1 + ClCl → CC(=O)Oc1nc(F)c(Cl)o1 + Cl	-23.5	-23.0
CC(=O)Oc1nc(N(C)C)co1 + ClCl → CC(=O)Oc1nc(N(C)CCl)co1 + Cl	-33.0	-32.2
CC(=O)Oc1nc(N)co1 + ClCl → Nc1coc(OC(=O)CCl)n1 + Cl	-21.9	-21.2
CC(=O)Oc1nc(O)co1 + O → CC(=O)O + Oc1coc(O)n1	-6.5	-7.5
CC(=O)Oc1nc(S)co1 + ClCl → CC(=O)Oc1nc(S)c(Cl)o1 + Cl	-24.8	-24.2
CC(=O)Oc1ncco1 + ClCl → O=C(CCl)Oc1ncco1 + Cl	-21.8	-21.1
CC(=O)c1coc(C#N)n1 + C → CC + N#Cc1nc(C=O)co1	11.2	10.7
CC(=O)c1coc(C(C)(C)C)n1 + NO → CC(=NO)c1coc(C(C)(C)C)n1 + O	-11.8	-9.5
CC(=O)c1coc(C(C)C)n1 + C → CC=O + Cc1coc(C(C)C)n1	9.8	7.7
CC(=O)c1coc(C2CC2)n1 + ClCl → CC(=O)c1nc(C2CC2)oc1Cl + Cl	-24.5	-23.9
CC(=O)c1coc(C=O)n1 + ClCl → CC(=O)c1nc(C=O)oc1Cl + Cl	-24.3	-23.7